**Conformers of CC(C)(C)c1cccn1/C=C\[C@@]12COO[C@@H]1N[C@H](CO)O2, computed (isolated molecules, atoms numbered as in the SMILES, hydrogens last, machine-learned potential, ±0.004 eV)**

| conformer | shape | relative energy (eV) |
| --- | --- | --- |
| 1 | C1-C2-C5-C6 3°; C8-N9-C10-C11 -52°; C10-C11-C12-C13 105°; N17-C18-C19-O20 179°; C18-C19-O20-H43 53° | 0.000 |
| 2 | C1-C2-C5-C6 -4°; C8-N9-C10-C11 50°; C10-C11-C12-C13 38°; N17-C18-C19-O20 68°; C18-C19-O20-H43 -51° | 0.055 |
| 3 | C1-C2-C5-C6 -1°; C8-N9-C10-C11 62°; C10-C11-C12-C13 -101°; N17-C18-C19-O20 -177°; C18-C19-O20-H43 55° | 0.062 |